Computed bonds broken and formed (isolated molecules, 298.15 K, bond dissociation enthalpies in kcal/mol, machine-learned potential, ±0.5 kcal/mol)

CNC(CO)C1CS1 + CCl → C + CNC(C(O)Cl)C1CS1
Broken: H-C in CNC(CO)C1CS1 93.2, C-Cl in CCl 83.6
Formed: H-C in C 104.7, C-Cl in CNC(C(O)Cl)C1CS1 80.7
ΔH = 176.8 - 185.4 = -8.6 kcal/mol